# Conformers of CS(=O)(=O)/N=C\C=C/CC#N (calculated, isolated molecules, atoms numbered as in the SMILES, hydrogens last, ±0.4 kJ/mol)

| conformer | shape | ΔE (kJ/mol) |
| --- | --- | --- |
| 1 | C1-S2-N5-C6 180°; N5-C6-C7-C8 175°; C7-C8-C9-C10 128° | 0.0 |
| 2 | C1-S2-N5-C6 -179°; N5-C6-C7-C8 -176°; C7-C8-C9-C10 -29° | 4.3 |
| 3 | C1-S2-N5-C6 -169°; N5-C6-C7-C8 -79°; C7-C8-C9-C10 -125° | 7.3 |

19
CS(=O)(=O)/N=C\C=C/CC#N conformer 1, 0.0 kJ/mol
C -3.019 2.097 -1.150
S -1.494 1.784 -0.340
O -1.679 1.934 1.070
O -0.461 2.516 -1.005
N -1.338 0.154 -0.700
C -0.307 -0.482 -0.278
C 0.817 0.030 0.497
C 1.804 -0.739 0.977
C 1.929 -2.234 0.859
C 3.238 -2.611 0.319
N 4.275 -2.893 -0.105
H -3.785 1.472 -0.703
H -2.901 1.883 -2.207
H -3.234 3.150 -0.989
H -0.291 -1.533 -0.550
H 0.850 1.092 0.690
H 2.600 -0.259 1.532
H 1.837 -2.682 1.850
H 1.158 -2.675 0.234

19
CS(=O)(=O)/N=C\C=C/CC#N conformer 2, 4.3 kJ/mol
C 0.298 3.663 0.676
S 0.871 2.007 0.591
O 1.121 1.539 1.920
O 1.905 1.927 -0.396
N -0.514 1.281 -0.007
C -0.530 0.013 -0.204
C 0.560 -0.930 0.030
C 0.540 -2.242 -0.249
C -0.541 -3.106 -0.847
C -1.925 -2.702 -0.604
N -3.026 -2.406 -0.417
H 1.129 4.248 1.064
H 0.026 3.990 -0.322
H -0.552 3.703 1.350
H -1.465 -0.371 -0.596
H 1.474 -0.530 0.445
H 1.453 -2.790 -0.054
H -0.392 -3.180 -1.926
H -0.431 -4.117 -0.455

19
CS(=O)(=O)/N=C\C=C/CC#N conformer 3, 7.3 kJ/mol
C 0.799 -3.046 -0.992
S -0.084 -1.581 -0.599
O 0.180 -0.604 -1.610
O -1.429 -1.931 -0.267
N 0.754 -1.147 0.796
C 0.269 -0.222 1.532
C -0.955 0.581 1.319
C -1.049 1.619 0.490
C 0.050 2.116 -0.406
C 0.307 3.540 -0.177
N 0.496 4.663 0.022
H 0.688 -3.750 -0.174
H 1.841 -2.791 -1.156
H 0.346 -3.435 -1.900
H 0.829 -0.021 2.445
H -1.801 0.312 1.940
H -1.983 2.164 0.446
H -0.232 1.974 -1.450
H 0.973 1.559 -0.258